Tautomers (calculated, isolated molecules, 298.15 K, ±0.5 kcal/mol):

{"tautomer_a": "CC(=O)CC(=O)OOC(C)=O", "tautomer_b": "CC(=O)C=C(O)OOC(C)=O", "delta_h_a_to_b_kcal_per_mol": 10.0, "delta_g_a_to_b_kcal_per_mol": 10.8}
{"tautomer_a": "CC(=O)CC(=O)OOC(C)=O", "tautomer_b": "C=C(O)OOC(=O)C=C(C)O", "delta_h_a_to_b_kcal_per_mol": 21.4, "delta_g_a_to_b_kcal_per_mol": 23.1}
{"tautomer_a": "CC(=O)CC(=O)OOC(C)=O", "tautomer_b": "C=C(O)CC(=O)OOC(C)=O", "delta_h_a_to_b_kcal_per_mol": 10.6, "delta_g_a_to_b_kcal_per_mol": 11.2}
{"tautomer_a": "CC(=O)NCC(=O)OOC(C)=O", "tautomer_b": "C=C(O)OOC(=O)CN=C(C)O", "delta_h_a_to_b_kcal_per_mol": 36.5, "delta_g_a_to_b_kcal_per_mol": 39.0}
{"tautomer_a": "CC(=O)NCC(=O)OOC(C)=O", "tautomer_b": "C=C(O)NCC(=O)OOC(C)=O", "delta_h_a_to_b_kcal_per_mol": 24.6, "delta_g_a_to_b_kcal_per_mol": 25.9}
{"tautomer_a": "CC(=O)OCC(=O)OOC(C)=O", "tautomer_b": "CC(=O)OC=C(O)OOC(C)=O", "delta_h_a_to_b_kcal_per_mol": 23.4, "delta_g_a_to_b_kcal_per_mol": 23.2}
{"tautomer_a": "CC(=O)OCC(=O)OOC(C)=O", "tautomer_b": "C=C(O)OCC(=O)OOC(C)=O", "delta_h_a_to_b_kcal_per_mol": 27.4, "delta_g_a_to_b_kcal_per_mol": 28.4}
{"tautomer_a": "CC(=O)OCC(=O)OOC(C)=O", "tautomer_b": "C=C(O)OOC(=O)COC(C)=O", "delta_h_a_to_b_kcal_per_mol": 23.2, "delta_g_a_to_b_kcal_per_mol": 24.3}
{"tautomer_a": "CC(=O)OOC(=O)CB(O)O", "tautomer_b": "C=C(O)OOC(=O)CB(O)O", "delta_h_a_to_b_kcal_per_mol": 34.4, "delta_g_a_to_b_kcal_per_mol": 34.0}
{"tautomer_a": "CC(=O)OOC(=O)CB(O)O", "tautomer_b": "CC(=O)OOC(O)=CB(O)O", "delta_h_a_to_b_kcal_per_mol": 23.4, "delta_g_a_to_b_kcal_per_mol": 23.5}
{"tautomer_a": "CC(=O)OOC(=O)CB(O)O", "tautomer_b": "C=C(O)OOC(O)=CB(O)O", "delta_h_a_to_b_kcal_per_mol": 50.6, "delta_g_a_to_b_kcal_per_mol": 50.3}
{"tautomer_a": "CC(=O)OOC(=O)CC#N", "tautomer_b": "C=C(O)OOC(O)=CC#N", "delta_h_a_to_b_kcal_per_mol": 39.8, "delta_g_a_to_b_kcal_per_mol": 40.6}
{"tautomer_a": "CC(=O)OOC(=O)CC#N", "tautomer_b": "C=C(O)OOC(=O)CC#N", "delta_h_a_to_b_kcal_per_mol": 23.8, "delta_g_a_to_b_kcal_per_mol": 24.7}
{"tautomer_a": "CC(=O)OOC(=O)CC(F)F", "tautomer_b": "CC(=O)OOC(O)=CC(F)F", "delta_h_a_to_b_kcal_per_mol": 21.5, "delta_g_a_to_b_kcal_per_mol": 21.8}
{"tautomer_a": "CC(=O)OOC(=O)CC(F)F", "tautomer_b": "C=C(O)OOC(O)=CC(F)F", "delta_h_a_to_b_kcal_per_mol": 46.0, "delta_g_a_to_b_kcal_per_mol": 46.7}
{"tautomer_a": "CC(=O)OOC(=O)CC(F)F", "tautomer_b": "C=C(O)OOC(=O)CC(F)F", "delta_h_a_to_b_kcal_per_mol": 23.7, "delta_g_a_to_b_kcal_per_mol": 24.7}
{"tautomer_a": "CC(=O)OOC(=O)CCC#N", "tautomer_b": "CC(=O)OOC(O)=CCC#N", "delta_h_a_to_b_kcal_per_mol": 21.1, "delta_g_a_to_b_kcal_per_mol": 21.7}
{"tautomer_a": "CC(=O)OOC(=O)CCC#N", "tautomer_b": "C=C(O)OOC(=O)CCC#N", "delta_h_a_to_b_kcal_per_mol": 23.7, "delta_g_a_to_b_kcal_per_mol": 24.7}
{"tautomer_a": "CC(=O)OOC(=O)CCF", "tautomer_b": "CC(=O)OOC(O)=CCF", "delta_h_a_to_b_kcal_per_mol": 21.6, "delta_g_a_to_b_kcal_per_mol": 21.7}
{"tautomer_a": "CC(=O)OOC(=O)CCF", "tautomer_b": "C=C(O)OOC(=O)CCF", "delta_h_a_to_b_kcal_per_mol": 23.5, "delta_g_a_to_b_kcal_per_mol": 24.4}